Calculated deprotonation enthalpies (isolated molecules, 298.15 K, machine-learned potential, ±0.4 kcal/mol)

CC1=CC1C(=O)O

{"ion_formed": "CC1=CC1C(=O)[O-]", "atom": "O", "deprotonation_enthalpy_kcal_per_mol": 348.9}
{"ion_formed": "CC1=C[C-]1C(=O)O", "atom": "C", "deprotonation_enthalpy_kcal_per_mol": 394.0}

C#CCC(C)(C)N(C)C

{"ion_formed": "[C-]#CCC(C)(C)N(C)C", "atom": "C", "deprotonation_enthalpy_kcal_per_mol": 377.8}

CC1CCCCNC1

{"ion_formed": "CC1CCCC[N-]C1", "atom": "N", "deprotonation_enthalpy_kcal_per_mol": 389.8}

CC(=O)CP(C)C

{"ion_formed": "CC(=O)[CH-]P(C)C", "atom": "C", "deprotonation_enthalpy_kcal_per_mol": 355.4}
{"ion_formed": "[CH2-]C(=O)CP(C)C", "atom": "C", "deprotonation_enthalpy_kcal_per_mol": 362.9}